Heats of reaction, calculated (gas phase, 298.15 K, from a machine-learned potential, ±3 kJ/mol)

reaction	reaction enthalpy (kJ/mol)	ΔG (kJ/mol)
O=S(=O)(O)COC(F)(F)F + ClCl (chlorine) -> O=S(=O)(O)C(Cl)OC(F)(F)F + Cl (hydrogen chloride)	-99	-96